Calculated isomers (isolated molecules, 298.15 K)

**C10H9FO (±0.9 kJ/mol)**

isomer,enthalpy above the lowest of these (kJ/mol)
C=C(O)/C=C/c1ccc(F)cc1,0.0
C=C(O)/C=C\c1ccc(F)cc1,18.6

**C15H18O (±1.1 kJ/mol)**

isomer,enthalpy above the lowest of these (kJ/mol)
Cc1ccc(/C=C/[C@H](C=O)C2CCC2)cc1,0.0
Cc1ccc(/C=C\[C@H](C=O)C2CCC2)cc1,7.6

**C7H13N3O2S2 (±3 kJ/mol)**

isomer,enthalpy above the lowest of these (kJ/mol)
O=C(N[C@H]1CSCN1)N[C@@H]1OCCS1,0.0
CC(C)(C)Nc1nscc1S(N)(=O)=O,9.1

**C7H15NO2S (±0.9 kJ/mol)**

isomer,enthalpy above the lowest of these (kJ/mol)
COC/C=C/N(C)C[S@](C)=O,0.0
COC/C=C\N(C)C[S@](C)=O,9.1

**C6H8O (±0.7 kJ/mol)**

isomer,enthalpy above the lowest of these (kJ/mol)
C#CC/C=C/CO,0.0
C#CC/C=C\CO,9.3

**C11H21FN2 (±1 kJ/mol)**

isomer,enthalpy above the lowest of these (kJ/mol)
C=C[C@]1(CC)CCC[C@@H](NN)[C@H](F)C1,0.0
C=C[C@]1(CC)CCC[C@H](NN)[C@@H](F)C1,0.2
C=C[C@]1(CC)CCC[C@@H](NN)[C@@H](F)C1,0.9
C=C[C@]1(CC)CCC[C@H](NN)[C@H](F)C1,11.5

**C16H15ClO (±3 kJ/mol)**

isomer,enthalpy above the lowest of these (kJ/mol)
CC(=O)C[C@H](c1ccccc1)c1ccc(Cl)cc1,0.0
Cc1ccc([C@H](C=O)Cc2ccc(Cl)cc2)cc1,14.1
Cc1ccc(C/C(O)=C/c2ccc(Cl)cc2)cc1,26.3
O/C(=C\Cc1ccccc1)Cc1ccc(Cl)cc1,46.0
Clc1ccc([C@H]2CC[C@@H]2Oc2ccccc2)cc1,100.2

**C10H16O (±2 kJ/mol)**

isomer,enthalpy above the lowest of these (kJ/mol)
CC[C@H]1C=CCC[C@@H]1C(C)=O,0.0
O[C@H]1C=CCC[C@H]1C1CCC1,91.1
OC[C@H]1CCC=C[C@@H]1C1CC1,107.3
C=CC[C@H]1C=CCC[C@@H]1OC,114.9
C=C[C@H]1C=CCC[C@@H]1COC,121.1